Calculated acidities of FC(F)(S)c1nnno1 (isolated molecules, 298.15 K, ±2 kJ/mol)

ion formed	atom	deprotonation enthalpy (kJ/mol)
FC(F)([S-])c1nnno1	S	1318.4